Enthalpies of homolysis (computed, isolated molecules, 298.15 K, ±2 kJ/mol)

**CCCC(N)CC(C)=O**

{"bond": "C-H", "radicals_formed": "[CH2]CCC(N)CC(C)=O + [H] (hydrogen atom)", "enthalpy_of_homolysis_kj_per_mol": 425.0}
{"bond": "N-H", "radicals_formed": "CCCC([NH])CC(C)=O + [H] (hydrogen atom)", "enthalpy_of_homolysis_kj_per_mol": 422.0}
{"bond": "C-H", "radicals_formed": "CC[CH]C(N)CC(C)=O + [H] (hydrogen atom)", "enthalpy_of_homolysis_kj_per_mol": 415.4}
{"bond": "C-H", "radicals_formed": "C[CH]CC(N)CC(C)=O + [H] (hydrogen atom)", "enthalpy_of_homolysis_kj_per_mol": 409.7}
{"bond": "C-H", "radicals_formed": "[CH2]C(=O)CC(N)CCC + [H] (hydrogen atom)", "enthalpy_of_homolysis_kj_per_mol": 403.5}
{"bond": "C-H", "radicals_formed": "CCCC(N)[CH]C(C)=O + [H] (hydrogen atom)", "enthalpy_of_homolysis_kj_per_mol": 391.1}
{"bond": "C-H", "radicals_formed": "CCC[C](N)CC(C)=O + [H] (hydrogen atom)", "enthalpy_of_homolysis_kj_per_mol": 382.4}
{"bond": "C-C", "radicals_formed": "[CH2]C (ethyl radical) + [CH2]C(N)CC(C)=O", "enthalpy_of_homolysis_kj_per_mol": 371.8}
{"bond": "C-C", "radicals_formed": "[CH3] (methyl radical) + [CH2]CC(N)CC(C)=O", "enthalpy_of_homolysis_kj_per_mol": 371.1}
{"bond": "C-N", "radicals_formed": "CCC[CH]CC(C)=O + [NH2] (amino radical)", "enthalpy_of_homolysis_kj_per_mol": 365.4}
{"bond": "C-C", "radicals_formed": "[CH2]C(N)CCC + C[C]=O (acetyl radical)", "enthalpy_of_homolysis_kj_per_mol": 357.9}
{"bond": "C-C", "radicals_formed": "CCCC(N)C[C]=O + [CH3] (methyl radical)", "enthalpy_of_homolysis_kj_per_mol": 355.3}
{"bond": "C-C", "radicals_formed": "[CH2]CC + CC(=O)C[CH]N", "enthalpy_of_homolysis_kj_per_mol": 344.3}
{"bond": "C-C", "radicals_formed": "CCC[CH]N + [CH2]C(C)=O", "enthalpy_of_homolysis_kj_per_mol": 329.9}

**COC(=O)C=CC=N**

{"bond": "C-H", "radicals_formed": "COC(=O)[C]=CC=N + [H] (hydrogen atom)", "enthalpy_of_homolysis_kj_per_mol": 472.2}
{"bond": "C-H", "radicals_formed": "COC(=O)C=[C]C=N + [H] (hydrogen atom)", "enthalpy_of_homolysis_kj_per_mol": 448.4}
{"bond": "C-C", "radicals_formed": "CO[C]=O + [CH]=CC=N", "enthalpy_of_homolysis_kj_per_mol": 441.6}
{"bond": "C-C", "radicals_formed": "[CH]=CC(=O)OC + [CH]=N", "enthalpy_of_homolysis_kj_per_mol": 435.4}
{"bond": "C-O", "radicals_formed": "C[O] (methoxy radical) + N=CC=C[C]=O", "enthalpy_of_homolysis_kj_per_mol": 419.4}
{"bond": "C-H", "radicals_formed": "[CH2]OC(=O)C=CC=N + [H] (hydrogen atom)", "enthalpy_of_homolysis_kj_per_mol": 414.6}
{"bond": "C-H", "radicals_formed": "COC(=O)C=C[C]=N + [H] (hydrogen atom)", "enthalpy_of_homolysis_kj_per_mol": 407.1}
{"bond": "N-H", "radicals_formed": "COC(=O)C=CC=[N] + [H] (hydrogen atom)", "enthalpy_of_homolysis_kj_per_mol": 382.5}
{"bond": "C-O", "radicals_formed": "[CH3] (methyl radical) + N=CC=CC([O])=O", "enthalpy_of_homolysis_kj_per_mol": 370.5}